**Computed conformers (gas phase, atoms numbered as in the SMILES, hydrogens last, ±0.4 kJ/mol)**

**CN[C@@]12NCCC[C@@H]1CC[C@]2(C(=O)OC)[C@H](O)C(N)=O**

conformer: shape | ΔE (kJ/mol)
- 1: C1-N2-C3-N4 -156°; C10-C11-C12-O13 23°; C11-C12-O14-C15 176°; C10-C11-C16-O17 -149°; C11-C16-O17-H41 64°; N2 on C3 axial; C11 on C3 equatorial; C9 on C8 axial; hydrogen bond N2-H···O17 2.25 Å; hydrogen bond O17-H···N4 1.98 Å | 0.00
- 2: C1-N2-C3-N4 -46°; C10-C11-C12-O13 110°; C11-C12-O14-C15 -177°; C10-C11-C16-O17 173°; C11-C16-O17-H41 42°; N2 on C3 axial; C11 on C3 axial; C9 on C8 axial; hydrogen bond N2-H···O13 2.07 Å; hydrogen bond O17-H···N2 1.87 Å | 12.68
- 3: C1-N2-C3-N4 39°; C10-C11-C12-O13 -146°; C11-C12-O14-C15 176°; C10-C11-C16-O17 -172°; C11-C16-O17-H41 -55°; N2 on C3 axial; C11 on C3 equatorial; C9 on C8 axial; hydrogen bond O17-H···O13 1.95 Å | 16.39
- 4: C1-N2-C3-N4 -60°; C10-C11-C12-O13 -6°; C11-C12-O14-C15 179°; C10-C11-C16-O17 -161°; C11-C16-O17-H41 28°; hydrogen bond O17-H···N4 1.76 Å | 20.06
- 5: C1-N2-C3-N4 -163°; C10-C11-C12-O13 29°; C11-C12-O14-C15 180°; C10-C11-C16-O17 -58°; C11-C16-O17-H41 -57°; N2 on C3 axial; C11 on C3 equatorial; C9 on C8 axial; hydrogen bond N2-H···O20 1.93 Å; hydrogen bond O17-H···N4 1.92 Å | 28.74

**CN[C@@]12NCCC[C@H]1CC[C@@]2(C(=O)OC)[C@H](O)C(N)=O**

- 1: C1-N2-C3-N4 33°; C10-C11-C12-O13 147°; C11-C12-O14-C15 -178°; C10-C11-C16-O17 -55°; C11-C16-O17-H41 68°; N2 on C3 axial; C11 on C3 equatorial; C9 on C8 equatorial; hydrogen bond N4-H···O20 2.01 Å | 0.00
- 2: C1-N2-C3-N4 -144°; C10-C11-C12-O13 -174°; C11-C12-O14-C15 172°; C10-C11-C16-O17 59°; C11-C16-O17-H41 40°; N2 on C3 axial; C11 on C3 equatorial; C9 on C8 equatorial; hydrogen bond N4-H···O13 2.01 Å; hydrogen bond O17-H···N2 1.74 Å | 1.36
- 3: C1-N2-C3-N4 29°; C10-C11-C12-O13 -24°; C11-C12-O14-C15 -180°; C10-C11-C16-O17 57°; C11-C16-O17-H41 38°; hydrogen bond O17-H···N2 1.76 Å | 6.69
- 4: C1-N2-C3-N4 -164°; C10-C11-C12-O13 -27°; C11-C12-O14-C15 175°; C10-C11-C16-O17 168°; C11-C16-O17-H41 62°; N2 on C3 axial; C11 on C3 equatorial; C9 on C8 equatorial | 12.02
- 5: C1-N2-C3-N4 -165°; C10-C11-C12-O13 -20°; C11-C12-O14-C15 -177°; C10-C11-C16-O17 -59°; C11-C16-O17-H41 -131°; hydrogen bond O17-H···O20 1.89 Å; hydrogen bond N19-H···N2 2.02 Å | 12.61

**CN[C@@]12NCCC[C@H]1CC[C@]2(C(=O)OC)[C@@H](O)C(N)=O**

- 1: C1-N2-C3-N4 34°; C10-C11-C12-O13 -155°; C11-C12-O14-C15 176°; C10-C11-C16-O17 -63°; C11-C16-O17-H41 114°; N2 on C3 axial; C11 on C3 equatorial; C9 on C8 equatorial; hydrogen bond N4-H···O17 2.08 Å; hydrogen bond O17-H···O20 1.89 Å; hydrogen bond N19-H···O13 2.05 Å | 0.00
- 2: C1-N2-C3-N4 -164°; C10-C11-C12-O13 15°; C11-C12-O14-C15 179°; C10-C11-C16-O17 -66°; C11-C16-O17-H41 -71°; hydrogen bond O17-H···N4 1.97 Å | 18.20
- 3: C1-N2-C3-N4 -56°; C10-C11-C12-O13 138°; C11-C12-O14-C15 -171°; C10-C11-C16-O17 27°; C11-C16-O17-H41 108°; hydrogen bond N2-H···O13 2.03 Å; hydrogen bond O17-H···O20 1.93 Å; hydrogen bond N19-H···N4 1.93 Å | 19.05
- 4: C1-N2-C3-N4 40°; C10-C11-C12-O13 -169°; C11-C12-O14-C15 -177°; C10-C11-C16-O17 -57°; C11-C16-O17-H41 62°; N2 on C3 axial; C11 on C3 equatorial; C9 on C8 equatorial | 19.49
- 5: C1-N2-C3-N4 -177°; C10-C11-C12-O13 139°; C11-C12-O14-C15 -175°; C10-C11-C16-O17 171°; C11-C16-O17-H41 175°; N2 on C3 axial; C11 on C3 equatorial; C9 on C8 equatorial; hydrogen bond N2-H···O13 2.11 Å; hydrogen bond N19-H···N4 2.10 Å | 19.87